# Calculated heats of reaction (isolated molecules, 298.15 K, machine-learned potential, ±0.03 eV)

reaction	type	heat of reaction (eV)
CCC(C)(C)c1ccc(N)cc1 + chlorine, ClCl -> CC(C)(CCCl)c1ccc(N)cc1 + hydrogen chloride, Cl	chlorination of a saturated carbon	-1.258
CCC(C)(C)c1ccc(N)cc1 + nitric acid, O[N+](=O)[O-] -> CCC(C)(C)c1ccc(N)cc1[N+](=O)[O-] + water, O	nitration of the aromatic ring with nitric acid	-1.070
CCC(C)(C)c1ccc(N)cc1 + methane, C -> CCC(C)C + Cc1ccc(N)cc1	exchange of groups with methane	0.154
CCC(C)(C)c1ccc(N)cc1 + chlorine, ClCl -> CCC(C)(C)c1ccc(N)cc1Cl + hydrogen chloride, Cl	chlorination of the aromatic ring	-1.150
CCC(C)(C)c1ccc(N)cc1 + chlorine, ClCl -> CCC(C)(CCl)c1ccc(N)cc1 + hydrogen chloride, Cl	chlorination of a saturated carbon	-1.253
CCC(C)(C)c1ccc(N)cc1 + nitric acid, O[N+](=O)[O-] -> CCC(C)(C)c1ccc(N)c([N+](=O)[O-])c1 + water, O	nitration of the aromatic ring with nitric acid	-1.448
CCC(C)(C)c1ccc(N)cc1 + chlorine, ClCl -> CCC(C)(C)c1ccc(N)c(Cl)c1 + hydrogen chloride, Cl	chlorination of the aromatic ring	-1.343
CCC(C)(C)c1ccc([N+](=O)[O-])cc1 + chlorine, ClCl -> CC(C)(CCCl)c1ccc([N+](=O)[O-])cc1 + hydrogen chloride, Cl	chlorination of a saturated carbon	-1.217
CCC(C)(C)c1ccc([N+](=O)[O-])cc1 + chlorine, ClCl -> CCC(C)(C)c1ccc([N+](=O)[O-])c(Cl)c1 + hydrogen chloride, Cl	chlorination of the aromatic ring	-0.974
CCC(C)(C)c1ccc([N+](=O)[O-])cc1 + chlorine, ClCl -> CCC(C)(C)c1ccc([N+](=O)[O-])cc1Cl + hydrogen chloride, Cl	chlorination of the aromatic ring	-1.061
CCC(C)(C)c1ccc([N+](=O)[O-])cc1 + chlorine, ClCl -> CC(Cl)C(C)(C)c1ccc([N+](=O)[O-])cc1 + hydrogen chloride, Cl	chlorination of a saturated carbon	-1.316
CCC(C)(C)c1ccc([N+](=O)[O-])cc1 + 3 hydrogen, [H][H] -> CCC(C)(C)c1ccc(N)cc1 + 2 water, O	reduction of the nitro group with hydrogen	-4.691
CCC(C)(C)c1ccc([N+](=O)[O-])cc1 + methane, C -> CC(C)c1ccc([N+](=O)[O-])cc1 + propane, CCC	exchange of groups with methane	0.154
CCC(C)(C)c1ccc([N+](=O)[O-])cc1 + nitric acid, O[N+](=O)[O-] -> CCC(C)(C)c1ccc([N+](=O)[O-])cc1[N+](=O)[O-] + water, O	nitration of the aromatic ring with nitric acid	-0.914
CCC(C)(C)c1ccc([N+](=O)[O-])cc1 + methane, C -> CCC(C)C + Cc1ccc([N+](=O)[O-])cc1	exchange of groups with methane	0.148